## Calculated vibrations (isolated molecules, harmonic)

### CSc1ccc(-c2ccc([N+](=O)[O-])cc2)s1, C11H9NO2S2

Vibrational wavenumbers, cm⁻¹: 26, 36, 47, 58, 72, 104, 149, 161, 217, 227, 254, 288, 349, 404, 416, 423, 483, 524, 532, 552, 590, 637, 669, 699, 721, 730, 752, 766, 821, 845, 865, 872, 907, 970, 976, 985, 994, 995, 1018, 1034, 1093, 1126, 1135, 1204, 1231, 1269, 1316, 1340, 1353, 1358, 1384, 1440, 1472, 1472, 1489, 1530, 1571, 1582, 1646, 1649, 3051, 3149, 3152, 3189, 3201, 3212, 3227, 3235, 3235
Zero-point energy: 112.2 kcal/mol
Entropy at 298.15 K (vibrations below 60 cm^-1 counted as 60): 520.1 J/(mol K)
Rotational constants (GHz): 1.741, 0.155, 0.146

### C=C(C)CSCB(O)O, C5H11BO2S

Vibrational wavenumbers, cm⁻¹: 63, 69, 96, 113, 155, 187, 208, 274, 354, 383, 418, 421, 488, 514, 588, 652, 670, 726, 780, 805, 823, 841, 913, 921, 995, 1028, 1030, 1063, 1066, 1120, 1180, 1191, 1261, 1326, 1379, 1413, 1415, 1447, 1450, 1469, 1485, 1503, 1700, 3032, 3040, 3050, 3093, 3099, 3109, 3136, 3143, 3232, 3774, 3855
Zero-point energy: 102.3 kcal/mol
Entropy at 298.15 K (vibrations below 60 cm^-1 counted as 60): 430.2 J/(mol K)
Rotational constants (GHz): 1.590, 1.171, 0.916

### CC(=O)NCC(O)(O)[Si](C)(C)C, C7H17NO3Si

Vibrational wavenumbers, cm⁻¹: 30, 42, 57, 74, 102, 124, 142, 152, 159, 171, 182, 196, 206, 231, 251, 275, 301, 308, 374, 411, 455, 466, 525, 624, 627, 649, 655, 681, 703, 704, 761, 766, 786, 840, 864, 868, 869, 968, 987, 1022, 1064, 1104, 1120, 1127, 1280, 1285, 1287, 1293, 1323, 1343, 1392, 1410, 1457, 1459, 1462, 1464, 1467, 1471, 1474, 1479, 1481, 1496, 1571, 1714, 3027, 3028, 3029, 3060, 3070, 3106, 3107, 3108, 3116, 3121, 3122, 3126, 3143, 3154, 3564, 3665, 3828
Zero-point energy: 151.5 kcal/mol
Entropy at 298.15 K (vibrations below 60 cm^-1 counted as 60): 546.7 J/(mol K)
Rotational constants (GHz): 1.595, 0.430, 0.419

### COc1ccc([C@@H](CBr)CC=O)cc1, C11H13BrO2

Vibrational wavenumbers, cm⁻¹: 27, 42, 49, 83, 104, 133, 150, 193, 203, 233, 264, 273, 306, 410, 422, 439, 512, 524, 555, 622, 641, 673, 726, 758, 784, 823, 838, 844, 892, 942, 953, 962, 975, 1031, 1051, 1083, 1109, 1135, 1182, 1183, 1198, 1212, 1214, 1227, 1282, 1289, 1299, 1340, 1345, 1354, 1406, 1420, 1451, 1458, 1480, 1482, 1507, 1518, 1557, 1629, 1665, 1778, 2934, 3022, 3026, 3031, 3070, 3090, 3106, 3159, 3167, 3180, 3192, 3207, 3221
Zero-point energy: 136.7 kcal/mol
Entropy at 298.15 K (vibrations below 60 cm^-1 counted as 60): 505.7 J/(mol K)
Rotational constants (GHz): 0.830, 0.267, 0.227

### N#Cc1nnc(C(=O)O/C(Cl)=N\OC(=O)CS(N)(=O)=O)o1, C7H4ClN5O7S

Vibrational wavenumbers, cm⁻¹: 23, 30, 46, 58, 60, 86, 104, 111, 123, 134, 152, 162, 201, 232, 243, 279, 291, 300, 322, 343, 376, 425, 432, 458, 469, 490, 499, 531, 554, 569, 584, 616, 633, 642, 714, 722, 777, 790, 827, 879, 907, 939, 964, 992, 998, 1016, 1067, 1088, 1119, 1169, 1172, 1195, 1256, 1284, 1288, 1418, 1429, 1442, 1546, 1569, 1591, 1664, 1832, 1865, 2309, 3088, 3172, 3518, 3655
Zero-point energy: 88.4 kcal/mol
Entropy at 298.15 K (vibrations below 60 cm^-1 counted as 60): 610.5 J/(mol K)
Rotational constants (GHz): 0.333, 0.228, 0.149

### O=[N+]([O-])/C=C\CF, C3H4FNO2

Vibrational wavenumbers, cm⁻¹: 42, 148, 181, 359, 362, 389, 634, 637, 787, 820, 930, 953, 1047, 1057, 1073, 1219, 1268, 1350, 1400, 1409, 1484, 1586, 1709, 3084, 3136, 3190, 3263
Zero-point energy: 47.9 kcal/mol
Entropy at 298.15 K (vibrations below 60 cm^-1 counted as 60): 342.8 J/(mol K)
Rotational constants (GHz): 8.557, 1.377, 1.195